# Conformers, calculated (gas phase, atoms numbered as in the SMILES, hydrogens last, ±0.4 kJ/mol)

## C=C[C@@H](O/C=C\C(=O)OC)[N+](=O)[O-]

conformer: shape | relative energy (kJ/mol)
1: C1-C2-C3-O4 7°; C2-C3-O4-C5 -167°; C3-O4-C5-C6 -1°; C5-C6-C7-O8 17°; C6-C7-O9-C10 180° | 0.0
2: C1-C2-C3-O4 136°; C2-C3-O4-C5 177°; C3-O4-C5-C6 26°; C5-C6-C7-O8 19°; C6-C7-O9-C10 -179° | 0.6
3: C1-C2-C3-O4 139°; C2-C3-O4-C5 -173°; C3-O4-C5-C6 179°; C5-C6-C7-O8 -2°; C6-C7-O9-C10 -180° | 1.5

## C=C[C@@H](O/C=C/C(=O)OC)c1ccc(C#N)cc1

1: C1-C2-C3-O4 -130°; C2-C3-O4-C5 -163°; C3-O4-C5-C6 -2°; C5-C6-C7-O8 1°; C6-C7-O9-C10 -180° | 0.0
2: C1-C2-C3-O4 124°; C2-C3-O4-C5 -165°; C3-O4-C5-C6 -2°; C5-C6-C7-O8 2°; C6-C7-O9-C10 180° | 0.6
3: C1-C2-C3-O4 130°; C2-C3-O4-C5 -78°; C3-O4-C5-C6 0°; C5-C6-C7-O8 -1°; C6-C7-O9-C10 -180° | 2.9
4: C1-C2-C3-O4 -5°; C2-C3-O4-C5 -81°; C3-O4-C5-C6 6°; C5-C6-C7-O8 0°; C6-C7-O9-C10 -180° | 4.3
5: C1-C2-C3-O4 129°; C2-C3-O4-C5 -77°; C3-O4-C5-C6 0°; C5-C6-C7-O8 -180°; C6-C7-O9-C10 -180° | 5.5

## C=C[C@@H](O/C=C/C(C)(C)C)C(=O)OC

1: C1-C2-C3-O4 134°; C2-C3-O4-C5 -174°; C3-O4-C5-C6 1°; C5-C6-C7-C8 -2°; C2-C3-C11-O12 98° | 0.0
2: C1-C2-C3-O4 133°; C2-C3-O4-C5 -176°; C3-O4-C5-C6 4°; C5-C6-C7-C8 121°; C2-C3-C11-O12 -81° | 0.9
3: C1-C2-C3-O4 -2°; C2-C3-O4-C5 -85°; C3-O4-C5-C6 9°; C5-C6-C7-C8 -123°; C2-C3-C11-O12 68° | 7.6
4: C1-C2-C3-O4 -1°; C2-C3-O4-C5 -169°; C3-O4-C5-C6 152°; C5-C6-C7-C8 123°; C2-C3-C11-O12 -114° | 7.6
5: C1-C2-C3-O4 14°; C2-C3-O4-C5 75°; C3-O4-C5-C6 -7°; C5-C6-C7-C8 2°; C2-C3-C11-O12 15° | 9.0